Conformers, computed (isolated molecules, atoms numbered as in the SMILES, hydrogens last, ±0.004 eV)

**CO[C@H]1c2ncnc(Br)c2N[C@H]1/N=C/c1cccnc1**

conformer: shape, ΔE (eV)
- 1: C1-O2-C3-C4 79°; N11-C12-N13-C14 -148°; N13-C14-C15-C16 2°, 0.000
- 2: C1-O2-C3-C4 78°; N11-C12-N13-C14 17°; N13-C14-C15-C16 0°, 0.024
- 3: C1-O2-C3-C4 154°; N11-C12-N13-C14 21°; N13-C14-C15-C16 1°, 0.034
- 4: C1-O2-C3-C4 -30°; N11-C12-N13-C14 -147°; N13-C14-C15-C16 0°, 0.039
- 5: C1-O2-C3-C4 78°; N11-C12-N13-C14 -149°; N13-C14-C15-C16 -179°, 0.041

**CO[C@H]1c2ncnc(Br)c2N[C@H]1/N=C\c1cccnc1**

- 1: C1-O2-C3-C4 80°; N11-C12-N13-C14 -140°; N13-C14-C15-C16 137°, 0.000
- 2: C1-O2-C3-C4 -32°; N11-C12-N13-C14 -142°; N13-C14-C15-C16 -42°, 0.023
- 3: C1-O2-C3-C4 80°; N11-C12-N13-C14 -152°; N13-C14-C15-C16 -106°, 0.073
- 4: C1-O2-C3-C4 -50°; N11-C12-N13-C14 179°; N13-C14-C15-C16 -111°, 0.116

**CO[C@H]1c2ncnc(Br)c2N[C@@H]1/N=C/c1cccnc1**

- 1: C1-O2-C3-C4 76°; N11-C12-N13-C14 126°; N13-C14-C15-C16 1°, 0.000
- 2: C1-O2-C3-C4 76°; N11-C12-N13-C14 123°; N13-C14-C15-C16 179°, 0.037